Bond strengths of Cc1ccc(N)nn1 (calculated, gas phase, 298.15 K, ±0.02 eV):

bond: radicals formed | bond dissociation enthalpy (eV)
C-H: [CH2]c1ccc(N)nn1 + hydrogen atom, [H] | 3.935
N-H: Cc1ccc([NH])nn1 + hydrogen atom, [H] | 4.124
C-C: methyl radical, [CH3] + Nc1cc[c]nn1 | 4.415
C-N: Cc1cc[c]nn1 + amino radical, [NH2] | 4.576
C-H: Cc1c[c]c(N)nn1 + hydrogen atom, [H] | 4.786
C-H: Cc1[c]cc(N)nn1 + hydrogen atom, [H] | 4.799